Electron affinities of radicals, calculated (gas phase, 298.15 K, from a machine-learned potential, ±0.5 kcal/mol)

radical	anion	electron affinity (kcal/mol)
C[N]C(=O)OCN(C)C	C[N-]C(=O)OCN(C)C	61.5
C[N]C(=O)OCOC	C[N-]C(=O)OCOC	64.4